Relaxed molecules, calculated positions (Å). Atoms in the order of the SMILES, hydrogens last

## CS/C=C/C=C\C=C\c1ccc(C)cc1

Bonds of each atom but hydrogen, with their lengths:
C1: S2 1.803, H16 1.086, H17 1.088, H18 1.086
S2: C1 1.803, C3 1.742
C3: S2 1.742, C4 1.344, H19 1.087
C4: C3 1.344, C5 1.445, H20 1.084
C5: C4 1.445, C6 1.353, H21 1.084
C6: C5 1.353, C7 1.443, H22 1.085
C7: C6 1.443, C8 1.348, H23 1.083
C8: C7 1.348, C9 1.460, H24 1.086
C9: C8 1.460, C10 1.402, C15 1.396
C10: C9 1.402, C11 1.385, H25 1.081
C11: C10 1.385, C12 1.397, H26 1.083
C12: C11 1.397, C13 1.502, C14 1.391
C13: C12 1.502, H27 1.089, H28 1.091, H29 1.089
C14: C12 1.391, C15 1.390, H30 1.082
C15: C9 1.396, C14 1.390, H31 1.083

Angles: C1–S2–C3 100°, S2–C3–C4 123°, C3–C4–C5 122°, C4–C5–C6 126°, C5–C6–C7 126°, C6–C7–C8 122°, C7–C8–C9 127°, C8–C9–C10 123°, C8–C9–C15 119°, C10–C9–C15 118°, C9–C10–C11 121°, C10–C11–C12 121°, C11–C12–C13 121°, C11–C12–C14 118°, C13–C12–C14 121°, C12–C14–C15 121°, C9–C15–C14 121°

C3=C4 E: S2 and C5 on opposite sides
C5=C6 Z: C4 and C7 on the same side
C7=C8 E: C6 and C9 on opposite sides

31
CS/C=C/C=C\C=C\c1ccc(C)cc1
C 6.987 0.149 0.170
S 5.463 -0.265 -0.699
C 4.505 -0.835 0.640
C 3.164 -0.748 0.676
C 2.378 -1.329 1.740
C 1.030 -1.292 1.847
C 0.119 -0.675 0.914
C -1.217 -0.689 1.090
C -2.223 -0.100 0.211
C -1.910 0.530 -1.002
C -2.905 1.083 -1.791
C -4.249 1.030 -1.412
C -5.321 1.606 -2.293
C -4.562 0.401 -0.211
C -3.567 -0.153 0.586
H 6.832 0.980 0.852
H 7.362 -0.717 0.712
H 7.713 0.433 -0.586
H 5.047 -1.341 1.435
H 2.657 -0.224 -0.126
H 2.936 -1.835 2.520
H 0.577 -1.768 2.710
H 0.536 -0.185 0.043
H -1.606 -1.183 1.976
H -0.883 0.591 -1.333
H -2.636 1.569 -2.721
H -4.980 2.519 -2.779
H -5.600 0.901 -3.077
H -6.218 1.837 -1.721
H -5.594 0.348 0.110
H -3.834 -0.634 1.519

## Cc1ccc(C[C@@H]([SiH3])C#N)cc1

Bonds of each atom but hydrogen, with their lengths:
C1: C2 1.502, H13 1.090, H14 1.088, H15 1.089
C2: C1 1.502, C3 1.393, C12 1.394
C3: C2 1.393, C4 1.390, H16 1.083
C4: C3 1.390, C5 1.394, H17 1.083
C5: C4 1.394, C6 1.504, C11 1.396
C6: C5 1.504, C7 1.549, H18 1.091, H19 1.090
C7: C6 1.549, Si8 1.902, C9 1.458, H20 1.093
Si8: C7 1.902, H21 1.475, H22 1.472, H23 1.471
C9: C7 1.458, N10 1.157
N10: C9 1.157
C11: C5 1.396, C12 1.388, H24 1.083
C12: C2 1.394, C11 1.388, H25 1.082

Angles: C1–C2–C3 121°, C1–C2–C12 121°, C3–C2–C12 118°, C2–C3–C4 121°, C3–C4–C5 121°, C4–C5–C6 121°, C4–C5–C11 118°, C6–C5–C11 121°, C5–C6–C7 113°, C6–C7–Si8 114°, C6–C7–C9 112°, Si8–C7–C9 109°, C7–C9–N10 179°, C5–C11–C12 121°, C2–C12–C11 121°

C7 [C@@H]: H20, Si8, C9 clockwise seen from C6

25
Cc1ccc(C[C@@H]([SiH3])C#N)cc1
C -1.025 -3.137 -1.994
C -0.665 -2.067 -1.003
C 0.644 -1.920 -0.549
C 0.970 -0.951 0.392
C -0.004 -0.095 0.903
C 0.363 0.989 1.879
C 0.502 2.386 1.224
Si 1.678 2.415 -0.270
C -0.793 2.919 0.818
N -1.820 3.325 0.472
C -1.317 -0.242 0.453
C -1.638 -1.213 -0.486
H -1.319 -4.054 -1.483
H -1.859 -2.827 -2.621
H -0.181 -3.375 -2.639
H 1.418 -2.572 -0.935
H 1.994 -0.859 0.732
H -0.380 1.049 2.675
H 1.320 0.749 2.343
H 0.913 3.080 1.962
H 2.929 1.747 0.137
H 1.949 3.823 -0.605
H 1.074 1.724 -1.419
H -2.091 0.413 0.833
H -2.662 -1.307 -0.824

## CS[C@@H](O)CC(=O)CCc1ccccc1

Bonds of each atom but hydrogen, with their lengths:
C1: S2 1.799, H16 1.088, H17 1.086, H18 1.086
S2: C1 1.799, C3 1.798
C3: S2 1.798, O4 1.411, C5 1.518, H19 1.095
O4: C3 1.411, H20 0.966
C5: C3 1.518, C6 1.509, H21 1.095, H22 1.093
C6: C5 1.509, O7 1.217, C8 1.511
O7: C6 1.217
C8: C6 1.511, C9 1.539, H23 1.090, H24 1.090
C9: C8 1.539, C10 1.504, H25 1.090, H26 1.091
C10: C9 1.504, C11 1.396, C15 1.395
C11: C10 1.396, C12 1.389, H27 1.085
C12: C11 1.389, C13 1.391, H28 1.082
C13: C12 1.391, C14 1.390, H29 1.079
C14: C13 1.390, C15 1.392, H30 1.081
C15: C10 1.395, C14 1.392, H31 1.083

Angles: C1–S2–C3 98°, S2–C3–O4 109°, S2–C3–C5 108°, O4–C3–C5 112°, C3–C5–C6 112°, C5–C6–O7 122°, C5–C6–C8 117°, O7–C6–C8 120°, C6–C8–C9 109°, C8–C9–C10 111°, C9–C10–C11 121°, C9–C10–C15 121°, C11–C10–C15 119°, C10–C11–C12 121°, C11–C12–C13 120°, C12–C13–C14 120°, C13–C14–C15 120°, C10–C15–C14 121°

C3 [C@@H]: H19, O4, C5 clockwise seen from S2

31
CS[C@@H](O)CC(=O)CCc1ccccc1
C -0.581 3.616 -2.546
S -0.210 3.164 -0.845
C 0.745 1.676 -1.173
O 1.900 2.017 -1.909
C 1.095 1.028 0.154
C 1.856 -0.264 -0.018
O 2.262 -0.637 -1.103
C 2.061 -1.119 1.211
C 1.129 -2.342 1.146
C -0.314 -1.929 1.057
C -1.008 -1.525 2.199
C -2.310 -1.049 2.110
C -2.940 -0.969 0.872
C -2.262 -1.377 -0.271
C -0.958 -1.855 -0.178
H -1.188 2.849 -3.023
H 0.342 3.762 -3.100
H -1.140 4.547 -2.514
H 0.117 0.994 -1.755
H 2.329 1.175 -2.109
H 1.712 1.707 0.751
H 0.195 0.814 0.736
H 3.100 -1.447 1.228
H 1.854 -0.542 2.112
H 1.401 -2.936 0.274
H 1.295 -2.956 2.032
H -0.520 -1.581 3.166
H -2.834 -0.739 3.004
H -3.950 -0.595 0.799
H -2.747 -1.324 -1.236
H -0.429 -2.163 -1.071

## NC(=O)[SiH2]OCc1ccc(N)cc1

Bonds of each atom but hydrogen, with their lengths:
N1: C2 1.353, H14 1.006, H15 1.007
C2: N1 1.353, O3 1.227, Si4 1.902
O3: C2 1.227
Si4: C2 1.902, O5 1.641, H16 1.476, H17 1.467
O5: Si4 1.641, C6 1.428
C6: O5 1.428, C7 1.499, H18 1.094, H19 1.089
C7: C6 1.499, C8 1.396, C13 1.393
C8: C7 1.396, C9 1.386, H20 1.083
C9: C8 1.386, C10 1.400, H21 1.083
C10: C9 1.400, N11 1.392, C12 1.396
N11: C10 1.392, H22 1.005, H23 1.006
C12: C10 1.396, C13 1.388, H24 1.082
C13: C7 1.393, C12 1.388, H25 1.084

Angles: N1–C2–O3 123°, N1–C2–Si4 124°, O3–C2–Si4 113°, C2–Si4–O5 117°, Si4–O5–C6 123°, O5–C6–C7 112°, C6–C7–C8 120°, C6–C7–C13 121°, C8–C7–C13 118°, C7–C8–C9 121°, C8–C9–C10 120°, C9–C10–N11 120°, C9–C10–C12 119°, N11–C10–C12 121°, C10–C12–C13 120°, C7–C13–C12 121°

25
NC(=O)[SiH2]OCc1ccc(N)cc1
N 1.677 1.365 0.584
C 2.390 1.190 -0.553
O 3.614 1.109 -0.566
Si 1.607 1.119 -2.285
O -0.024 1.277 -2.371
C -0.926 0.184 -2.199
C -0.985 -0.264 -0.770
C -1.665 0.497 0.182
C -1.644 0.150 1.524
C -0.945 -0.985 1.952
N -0.870 -1.298 3.306
C -0.276 -1.758 1.002
C -0.298 -1.396 -0.338
H 0.677 1.260 0.581
H 2.166 1.317 1.463
H 2.011 -0.184 -2.849
H 2.181 2.244 -3.031
H -0.623 -0.649 -2.840
H -1.899 0.538 -2.536
H -2.206 1.381 -0.132
H -2.173 0.755 2.250
H -1.633 -0.954 3.863
H -0.666 -2.263 3.506
H 0.273 -2.635 1.318
H 0.239 -2.002 -1.059

## C=C[C@@H](O/C=C/c1ccc(Cl)cc1)[C@@H]1CO1

Bonds of each atom but hydrogen, with their lengths:
C1: C2 1.330, H17 1.079, H18 1.079
C2: C1 1.330, C3 1.498, H19 1.084
C3: C2 1.498, O4 1.413, C14 1.515, H20 1.097
O4: C3 1.413, C5 1.361
C5: O4 1.361, C6 1.334, H21 1.082
C6: C5 1.334, C7 1.464, H22 1.083
C7: C6 1.464, C8 1.399, C13 1.399
C8: C7 1.399, C9 1.389, H23 1.082
C9: C8 1.389, C10 1.387, H24 1.079
C10: C9 1.387, Cl11 1.733, C12 1.389
Cl11: C10 1.733
C12: C10 1.389, C13 1.387, H25 1.080
C13: C7 1.399, C12 1.387, H26 1.082
C14: C3 1.515, C15 1.457, O16 1.423, H27 1.085
C15: C14 1.457, O16 1.438, H28 1.082, H29 1.081
O16: C14 1.423, C15 1.438

Angles: C1–C2–C3 125°, C2–C3–O4 109°, C2–C3–C14 110°, O4–C3–C14 112°, C3–O4–C5 116°, O4–C5–C6 121°, C5–C6–C7 124°, C6–C7–C8 119°, C6–C7–C13 123°, C8–C7–C13 118°, C7–C8–C9 121°, C8–C9–C10 119°, C9–C10–Cl11 120°, C9–C10–C12 121°, Cl11–C10–C12 120°, C10–C12–C13 119°, C7–C13–C12 121°, C3–C14–C15 122°, C3–C14–O16 116°, C15–C14–O16 60°, C14–C15–O16 59°, C14–O16–C15 61°

C3 [C@@H]: H20, O4, C14 clockwise seen from C2
C5=C6 E: O4 and C7 on opposite sides

29
C=C[C@@H](O/C=C/c1ccc(Cl)cc1)[C@@H]1CO1
C 4.176 -1.296 0.435
C 3.570 -0.778 1.499
C 2.134 -0.352 1.538
O 1.534 -0.607 0.284
C 0.415 0.114 0.002
C -0.252 -0.076 -1.138
C -1.466 0.658 -1.498
C -1.815 0.791 -2.846
C -2.949 1.491 -3.236
C -3.753 2.067 -2.264
Cl -5.172 2.944 -2.735
C -3.444 1.939 -0.916
C -2.312 1.230 -0.542
C 1.413 -1.075 2.657
C 0.529 -2.202 2.390
O 0.001 -0.903 2.708
H 5.215 -1.585 0.481
H 3.647 -1.434 -0.495
H 4.113 -0.644 2.427
H 2.086 0.724 1.747
H 0.119 0.839 0.749
H 0.133 -0.797 -1.848
H -1.181 0.348 -3.603
H -3.207 1.594 -4.279
H -4.093 2.377 -0.172
H -2.100 1.100 0.511
H 1.906 -1.013 3.622
H 0.376 -2.950 3.157
H 0.374 -2.509 1.365

## CC(=O)CCN(C=O)CC(C)=O

Bonds of each atom but hydrogen, with their lengths:
C1: C2 1.500, H13 1.090, H14 1.086, H15 1.092
C2: C1 1.500, O3 1.215, C4 1.511
O3: C2 1.215
C4: C2 1.511, C5 1.521, H16 1.096, H17 1.091
C5: C4 1.521, N6 1.455, H18 1.087, H19 1.089
N6: C5 1.455, C7 1.359, C9 1.437
C7: N6 1.359, O8 1.214, H20 1.100
O8: C7 1.214
C9: N6 1.437, C10 1.525, H21 1.095, H22 1.088
C10: C9 1.525, C11 1.500, O12 1.209
C11: C10 1.500, H23 1.084, H24 1.090, H25 1.091
O12: C10 1.209

Angles: C1–C2–O3 122°, C1–C2–C4 116°, O3–C2–C4 122°, C2–C4–C5 114°, C4–C5–N6 113°, C5–N6–C7 118°, C5–N6–C9 121°, C7–N6–C9 120°, N6–C7–O8 125°, N6–C9–C10 114°, C9–C10–C11 116°, C9–C10–O12 121°, C11–C10–O12 123°

25
CC(=O)CCN(C=O)CC(C)=O
C -2.475 1.359 0.505
C -1.500 0.281 0.877
O -1.653 -0.872 0.526
C -0.305 0.710 1.697
C 0.827 -0.305 1.721
N 1.605 -0.328 0.492
C 2.557 0.626 0.321
O 2.863 1.452 1.157
C 1.173 -1.109 -0.634
C 0.254 -0.363 -1.595
C -0.480 -1.214 -2.589
O 0.140 0.840 -1.544
H -2.642 2.043 1.337
H -3.412 0.922 0.173
H -2.031 1.933 -0.311
H -0.671 0.879 2.716
H 0.058 1.674 1.339
H 1.515 -0.052 2.524
H 0.430 -1.305 1.889
H 3.053 0.561 -0.659
H 2.042 -1.432 -1.217
H 0.670 -2.008 -0.285
H -0.864 -0.601 -3.397
H 0.160 -2.005 -2.981
H -1.311 -1.688 -2.064